## Reaction thermochemistry (computed, gas phase, 298.15 K, from a machine-learned potential, ±0.05 eV)

reaction	type	reaction enthalpy (eV)	ΔG (eV)	log10 K
COC(=O)c1ccc(NC(=O)C2CCCNC2)cc1 + chlorine, ClCl -> COC(=O)c1ccc(NC(=O)C2CCCNC2)c(Cl)c1 + hydrogen chloride, Cl	chlorination of the aromatic ring	-1.265	-1.230	20.8
COC(=O)c1ccc(NC(=O)c2ncon2)cc1C(F)(F)F + methane, C -> methyl formate, COC=O + Cc1ccc(NC(=O)c2ncon2)cc1C(F)(F)F	exchange of groups with methane	0.197	0.077	-1.3
COC(=O)c1cccc(C#CC2(NN)CCC(C(C)C)CC2)n1 + water, O -> CC(C)C1CCC(C#Cc2cccc(C(=O)O)n2)(NN)CC1 + methanol, CO	hydrolysis of the C(=O)-O bond	0.197	0.145	-2.5
COC(=O)c1cccc(CBr)c1 + ammonia, N -> COC(=O)c1cccc(CN)c1 + hydrogen bromide, Br	exchange of bromine for amino	0.216	0.234	-3.9